**Vibrations of O/C=N/O, CH3NO2 (computed, isolated molecules, harmonic)**

Harmonic vibrations (cm^-1): 263, 339, 350, 535, 603, 961, 989, 1162, 1288, 1361, 1445, 1726, 3203, 3786, 3860
Zero-point energy: 130.8 kJ/mol
Entropy at 298.15 K (vibrations below 60 cm^-1 counted as 60): 279.6 J/(mol K)
Rotational constants (GHz): 57.404, 4.562, 4.227